## Conformers of C#C[C@H](C(=O)COC#N)C(=O)c1ncc(N(C=C)NC(F)(F)F)[nH]1, calculated (isolated molecules, atoms numbered as in the SMILES, hydrogens last, machine-learned potential, ±0.004 eV)

| conformer | shape | energy above the lowest (eV) |
| --- | --- | --- |
| 1 | C2-C3-C4-O5 177°; C3-C4-C6-O7 -172°; C4-C6-O7-C8 77°; C2-C3-C10-O11 -98°; C3-C10-C12-N13 2° | 0.000 |
| 2 | C2-C3-C4-O5 -175°; C3-C4-C6-O7 63°; C4-C6-O7-C8 -138°; C2-C3-C10-O11 -105°; C3-C10-C12-N13 4° | 0.119 |
| 3 | C2-C3-C4-O5 -176°; C3-C4-C6-O7 64°; C4-C6-O7-C8 -138°; C2-C3-C10-O11 -104°; C3-C10-C12-N13 3° | 0.130 |
| 4 | C2-C3-C4-O5 -82°; C3-C4-C6-O7 -10°; C4-C6-O7-C8 174°; C2-C3-C10-O11 0°; C3-C10-C12-N13 -1° | 0.173 |
| 5 | C2-C3-C4-O5 -177°; C3-C4-C6-O7 -179°; C4-C6-O7-C8 -72°; C2-C3-C10-O11 -107°; C3-C10-C12-N13 2° | 0.209 |